Conformers (computed, gas phase, atoms numbered as in the SMILES, hydrogens last, machine-learned potential, ±0.4 kJ/mol)

C/C(C=O)=C\c1ccc(C(F)(F)F)cc1:

conformer: shape | energy above the lowest (kJ/mol)
1: C1-C2-C3-O4 1°; C2-C5-C6-C7 150°; C8-C9-C10-F11 82° | 0.0
2: C1-C2-C3-O4 179°; C2-C5-C6-C7 -31°; C8-C9-C10-F11 23° | 13.3

C/C(C=O)=C/c1ccc(F)cc1:

1: C1-C2-C3-O4 0°; C2-C5-C6-C7 91° | 0.0
2: C1-C2-C3-O4 -158°; C2-C5-C6-C7 154° | 12.9
3: C1-C2-C3-O4 -163°; C2-C5-C6-C7 164° | 13.1

C/C(C=O)=C\c1ccc(F)cc1:

1: C1-C2-C3-O4 -2°; C2-C5-C6-C7 -153° | 0.0
2: C1-C2-C3-O4 -179°; C2-C5-C6-C7 27° | 13.7